**Conformers (computed, isolated molecules, atoms numbered as in the SMILES, hydrogens last, from a machine-learned potential, ±0.4 kJ/mol)**

C=C/C=C(/C(=O)O)C(C)C:

| conformer | shape | energy above the lowest (kJ/mol) |
| --- | --- | --- |
| 1 | C1-C2-C3-C4 -180°; C3-C4-C5-O6 178°; C4-C5-O7-H15 180°; C3-C4-C8-C9 -116° | 0.00 |
| 2 | C1-C2-C3-C4 180°; C3-C4-C5-O6 -1°; C4-C5-O7-H15 -180°; C3-C4-C8-C9 -116° | 4.55 |
| 3 | C1-C2-C3-C4 179°; C3-C4-C5-O6 -179°; C4-C5-O7-H15 -180°; C3-C4-C8-C9 -63° | 5.40 |
| 4 | C1-C2-C3-C4 -179°; C3-C4-C5-O6 0°; C4-C5-O7-H15 -180°; C3-C4-C8-C9 -65° | 9.73 |
| 5 | C1-C2-C3-C4 -44°; C3-C4-C5-O6 -170°; C4-C5-O7-H15 -179°; C3-C4-C8-C9 110° | 14.33 |

C#C[C@H]1COC(=O)[C@H]1c1cccs1:

| conformer | shape | energy above the lowest (kJ/mol) |
| --- | --- | --- |
| 1 | C6-C8-C9-C10 27° | 0.00 |
| 2 | C6-C8-C9-C10 15° | 1.61 |
| 3 | C6-C8-C9-C10 -152° | 5.02 |

C[S@](=O)[C@H]1CC[C@H]1c1cccs1:

| conformer | shape | energy above the lowest (kJ/mol) |
| --- | --- | --- |
| 1 | C1-S2-C4-C5 79°; C6-C7-C8-C9 32° | 0.00 |
| 2 | C1-S2-C4-C5 179°; C6-C7-C8-C9 -152° | 2.76 |
| 3 | C1-S2-C4-C5 -177°; C6-C7-C8-C9 -146° | 9.46 |
| 4 | C1-S2-C4-C5 176°; C6-C7-C8-C9 23° | 10.36 |
| 5 | C1-S2-C4-C5 -64°; C6-C7-C8-C9 153° | 17.89 |

C[S@](=O)[C@@H]1CC[C@H]1c1cccs1:

| conformer | shape | energy above the lowest (kJ/mol) |
| --- | --- | --- |
| 1 | C1-S2-C4-C5 171°; C6-C7-C8-C9 -123° | 0.00 |
| 2 | C1-S2-C4-C5 169°; C6-C7-C8-C9 57° | 3.04 |
| 3 | C1-S2-C4-C5 -70°; C6-C7-C8-C9 142° | 9.34 |

C[S@](=O)[C@@H]1CC[C@@H]1c1cccs1:

| conformer | shape | energy above the lowest (kJ/mol) |
| --- | --- | --- |
| 1 | C1-S2-C4-C5 171°; C6-C7-C8-C9 -30° | 0.00 |
| 2 | C1-S2-C4-C5 -69°; C6-C7-C8-C9 175° | 1.61 |
| 3 | C1-S2-C4-C5 -66°; C6-C7-C8-C9 -13° | 4.55 |
| 4 | C1-S2-C4-C5 -75°; C6-C7-C8-C9 -21° | 6.44 |
| 5 | C1-S2-C4-C5 53°; C6-C7-C8-C9 17° | 8.58 |

CS[C@H](C(=O)c1ncccn1)n1ccnc1:

| conformer | shape | energy above the lowest (kJ/mol) |
| --- | --- | --- |
| 1 | C1-S2-C3-C4 68°; S2-C3-C4-O5 -99°; C3-C4-C6-N7 -155°; S2-C3-N12-C13 -86° | 0.00 |
| 2 | C1-S2-C3-C4 70°; S2-C3-C4-O5 -95°; C3-C4-C6-N7 -154°; S2-C3-N12-C13 -56° | 1.97 |
| 3 | C1-S2-C3-C4 -179°; S2-C3-C4-O5 -3°; C3-C4-C6-N7 -30°; S2-C3-N12-C13 -121° | 6.62 |
| 4 | C1-S2-C3-C4 67°; S2-C3-C4-O5 -10°; C3-C4-C6-N7 -29°; S2-C3-N12-C13 88° | 7.81 |